Bond strengths (calculated, isolated molecules, 298.15 K, ±0.5 kcal/mol)

**NC(=O)c1cocc1CO**

bond: radicals formed, bond dissociation enthalpy (kcal/mol)
- C-H: NC(=O)c1co[c]c1CO + hydrogen atom ([H]), 120.2
- C-H: NC(=O)c1[c]occ1CO + hydrogen atom ([H]), 118.7
- C-C: N[C]=O + OCc1[c]coc1, 111.9
- N-H: [NH]C(=O)c1cocc1CO + hydrogen atom ([H]), 111.4
- C-C: NC(=O)c1[c]coc1 + [CH2]O, 109.5
- O-H: NC(=O)c1cocc1C[O] + hydrogen atom ([H]), 107.9
- C-N: amino radical ([NH2]) + O=[C]c1cocc1CO, 100.0
- C-O: [CH2]c1cocc1C(N)=O + hydroxyl radical ([OH]), 86.5
- C-H: NC(=O)c1cocc1[CH]O + hydrogen atom ([H]), 83.6

**CC(=O)N1CCCC1**

- C-H: CC(=O)N1C[CH]CC1 + hydrogen atom ([H]), 99.0
- C-H: [CH2]C(=O)N1CCCC1 + hydrogen atom ([H]), 98.5
- C-H: CC(=O)N1[CH]CCC1 + hydrogen atom ([H]), 90.7
- C-N: acetyl radical (C[C]=O) + C1CC[N]C1, 90.4
- C-C: methyl radical ([CH3]) + O=[C]N1CCCC1, 87.5